Calculated isomers (isolated molecules, 298.15 K)

C16H27N3O2SSi (±1 kcal/mol)

| isomer | relative enthalpy (kcal/mol) |
| --- | --- |
| C[Si](C)(C)c1ccccc1C[C@@H]1CN[C@]2(S(C)(=O)=O)NCN[C@H]12 | 0.0 |
| COC(=O)c1cccnc1S[C@@](C)(C1CNCNC1)[Si](C)(C)C | 4.1 |

C5H3FO2 (±0.4 kcal/mol)

| isomer | relative enthalpy (kcal/mol) |
| --- | --- |
| C#CC(=O)CC(=O)F | 0.0 |
| C#CC(=O)C(=O)CF | 21.9 |

C7H14F3NSi (±0.2 kcal/mol)

| isomer | relative enthalpy (kcal/mol) |
| --- | --- |
| C/N=C(\C[Si](C)(C)C)C(F)(F)F | 0.0 |
| C/N=C(/C[Si](C)(C)C)C(F)(F)F | 2.1 |

C9H13N3O3S (±0.7 kcal/mol)

| isomer | relative enthalpy (kcal/mol) |
| --- | --- |
| CC(=O)NS(=O)(=O)c1ccc(NN)cc1C | 0.0 |
| COc1cnnc2c1CCC[C@@H]2S(N)(=O)=O | 9.1 |
| CNc1sc([N+](=O)[O-])c2c1NC[C@@H](CO)C2 | 60.4 |